# Reaction enthalpies from bond strengths (computed, isolated molecules, 298.15 K, bond dissociation enthalpies in kJ/mol, from a machine-learned potential, ±1.9 kJ/mol)

COCC(=O)F + N → NCC(=O)F + CO
Broken: C-O in COCC(=O)F 331, N-H in N 449
Formed: C-N in NCC(=O)F 344, O-H in CO 438
ΔH = 780 - 782 = -2 kJ/mol

CCCNCCN + Br → NCCNCCCBr + [H][H]
Broken: C-H in CCCNCCN 422, Br-H in Br 365
Formed: C-Br in NCCNCCCBr 292, H-H in [H][H] 435
ΔH = 787 - 727 = 60 kJ/mol